**Proton affinities (computed, isolated molecules, 298.15 K, ±0.5 kcal/mol)**

**O=C(C1CC1)[N+](=O)[O-]**

ion formed	atom	proton affinity (kcal/mol)
O=[N+]([O-])C(=[OH+])C1CC1	O	180.8

**C=C(C)CC(=N)O**

ion formed	atom	proton affinity (kcal/mol)
C=C(C)CC(=[NH2+])O	N	224.1

**O=C(OCCl)C(O)Cc1ccccc1**

ion formed	atom	proton affinity (kcal/mol)
OC(Cc1ccccc1)C(=[OH+])OCCl	O	199.6
O=C(OCCl)C([OH2+])Cc1ccccc1	O	196.6
O=C([OH+]CCl)C(O)Cc1ccccc1	O	182.2

**O=[N+]([O-])c1cccc(OCc2ccccc2)c1**

ion formed	atom	proton affinity (kcal/mol)
O=[N+]([O-])c1cccc([OH+]Cc2ccccc2)c1	O	187.2

**FC(F)(F)OC1CC1Cl**

ion formed	atom	proton affinity (kcal/mol)
FC(F)(F)[OH+]C1CC1Cl	O	165.1

**COC(=O)c1cccc2c([N+](=O)[O-])nnnc12**

ion formed	atom	proton affinity (kcal/mol)
COC(=O)c1cccc2c([N+](=O)[O-])nn[nH+]c12	N	214.6
COC(=[OH+])c1cccc2c([N+](=O)[O-])nnnc12	O	209.0
COC(=O)c1cccc2c([N+](=O)[O-])n[nH+]nc12	N	208.4
COC(=O)c1cccc2c([N+](=O)[O-])[nH+]nnc12	N	204.1